**Conformers, computed (gas phase, atoms numbered as in the SMILES, hydrogens last, from a machine-learned potential, ±0.1 kcal/mol)**

COCCNC(=O)[C@H](N)CO

{"conformer": "1", "shape": "C1-O2-C3-C4 176°; O2-C3-C4-N5 -62°; C3-C4-N5-C6 -101°; C4-N5-C6-O7 -5°; N5-C6-C8-N9 -31°; hydrogen bond O11-H···O7 2.27 Å", "delta_e_kcal_per_mol": 0.00}
{"conformer": "2", "shape": "C1-O2-C3-C4 -178°; O2-C3-C4-N5 59°; C3-C4-N5-C6 120°; C4-N5-C6-O7 5°; N5-C6-C8-N9 -160°; hydrogen bond O11-H···N9 2.19 Å", "delta_e_kcal_per_mol": 1.78}
{"conformer": "3", "shape": "C1-O2-C3-C4 178°; O2-C3-C4-N5 -62°; C3-C4-N5-C6 -93°; C4-N5-C6-O7 -6°; N5-C6-C8-N9 10°", "delta_e_kcal_per_mol": 2.22}
{"conformer": "4", "shape": "C1-O2-C3-C4 -176°; O2-C3-C4-N5 62°; C3-C4-N5-C6 102°; C4-N5-C6-O7 6°; N5-C6-C8-N9 -15°", "delta_e_kcal_per_mol": 2.69}
{"conformer": "5", "shape": "C1-O2-C3-C4 77°; O2-C3-C4-N5 178°; C3-C4-N5-C6 -82°; C4-N5-C6-O7 -3°; N5-C6-C8-N9 -30°", "delta_e_kcal_per_mol": 2.95}

COCCNC(=O)[C@H](N)N(C)C

{"conformer": "1", "shape": "C1-O2-C3-C4 -175°; O2-C3-C4-N5 62°; C3-C4-N5-C6 80°; C4-N5-C6-O7 10°; N5-C6-C8-N9 165°; hydrogen bond N9-H···O7 2.12 Å", "delta_e_kcal_per_mol": 0.00}
{"conformer": "2", "shape": "C1-O2-C3-C4 -70°; O2-C3-C4-N5 -52°; C3-C4-N5-C6 -175°; C4-N5-C6-O7 6°; N5-C6-C8-N9 165°; hydrogen bond N9-H···O7 2.13 Å", "delta_e_kcal_per_mol": 1.84}
{"conformer": "3", "shape": "C1-O2-C3-C4 73°; O2-C3-C4-N5 55°; C3-C4-N5-C6 -97°; C4-N5-C6-O7 -13°; N5-C6-C8-N9 85°", "delta_e_kcal_per_mol": 3.16}
{"conformer": "4", "shape": "C1-O2-C3-C4 -179°; O2-C3-C4-N5 58°; C3-C4-N5-C6 152°; C4-N5-C6-O7 -5°; N5-C6-C8-N9 86°", "delta_e_kcal_per_mol": 3.20}
{"conformer": "5", "shape": "C1-O2-C3-C4 176°; O2-C3-C4-N5 -62°; C3-C4-N5-C6 -92°; C4-N5-C6-O7 -9°; N5-C6-C8-N9 -142°", "delta_e_kcal_per_mol": 3.68}

COCNC(=O)[C@H](N)C#N

{"conformer": "1", "shape": "C1-O2-C3-N4 -72°; O2-C3-N4-C5 101°; C3-N4-C5-O6 2°; N4-C5-C7-N8 -16°; C5-C7-N8-H18 162°", "delta_e_kcal_per_mol": 0.00}
{"conformer": "2", "shape": "C1-O2-C3-N4 -70°; O2-C3-N4-C5 101°; C3-N4-C5-O6 4°; N4-C5-C7-N8 142°; C5-C7-N8-H18 158°", "delta_e_kcal_per_mol": 0.43}
{"conformer": "3", "shape": "C1-O2-C3-N4 70°; O2-C3-N4-C5 -101°; C3-N4-C5-O6 -6°; N4-C5-C7-N8 20°; C5-C7-N8-H18 80°", "delta_e_kcal_per_mol": 0.55}
{"conformer": "4", "shape": "C1-O2-C3-N4 -176°; O2-C3-N4-C5 90°; C3-N4-C5-O6 10°; N4-C5-C7-N8 -15°; C5-C7-N8-H18 -81°", "delta_e_kcal_per_mol": 1.59}
{"conformer": "5", "shape": "C1-O2-C3-N4 69°; O2-C3-N4-C5 68°; C3-N4-C5-O6 -172°; N4-C5-C7-N8 -168°; C5-C7-N8-H18 -44°", "delta_e_kcal_per_mol": 3.05}

COCNC(=O)[C@H](N)C(=O)O

{"conformer": "1", "shape": "C1-O2-C3-N4 70°; O2-C3-N4-C5 -102°; C3-N4-C5-O6 -4°; N4-C5-C7-N8 -2°; C5-C7-N8-H19 -128°; hydrogen bond N4-H···N8 2.13 Å; hydrogen bond N8-H···O10 2.13 Å; hydrogen bond O11-H···O6 1.75 Å", "delta_e_kcal_per_mol": 0.00}
{"conformer": "2", "shape": "C1-O2-C3-N4 -71°; O2-C3-N4-C5 103°; C3-N4-C5-O6 1°; N4-C5-C7-N8 -1°; C5-C7-N8-H19 116°; hydrogen bond N4-H···N8 2.13 Å; hydrogen bond N8-H···O10 2.14 Å; hydrogen bond O11-H···O6 1.76 Å", "delta_e_kcal_per_mol": 0.14}
{"conformer": "3", "shape": "C1-O2-C3-N4 -69°; O2-C3-N4-C5 100°; C3-N4-C5-O6 5°; N4-C5-C7-N8 172°; C5-C7-N8-H19 6°; hydrogen bond N4-H···O10 2.06 Å; hydrogen bond N8-H···O6 2.06 Å; hydrogen bond O11-H···N8 1.86 Å", "delta_e_kcal_per_mol": 0.38}
{"conformer": "4", "shape": "C1-O2-C3-N4 178°; O2-C3-N4-C5 -93°; C3-N4-C5-O6 -7°; N4-C5-C7-N8 -4°; C5-C7-N8-H19 116°; hydrogen bond N4-H···N8 2.13 Å; hydrogen bond N8-H···O10 2.14 Å; hydrogen bond O11-H···O6 1.75 Å", "delta_e_kcal_per_mol": 1.97}
{"conformer": "5", "shape": "C1-O2-C3-N4 67°; O2-C3-N4-C5 70°; C3-N4-C5-O6 -173°; N4-C5-C7-N8 -158°; C5-C7-N8-H19 102°; hydrogen bond N8-H···O6 2.14 Å; hydrogen bond O11-H···N8 1.85 Å", "delta_e_kcal_per_mol": 4.78}

COCNC(=O)[C@H](N)C(=O)OC

{"conformer": "1", "shape": "C1-O2-C3-N4 70°; O2-C3-N4-C5 -101°; C3-N4-C5-O6 -5°; N4-C5-C7-N8 -21°; C5-C7-N8-H20 157°; hydrogen bond N4-H···N8 2.15 Å", "delta_e_kcal_per_mol": 0.00}
{"conformer": "2", "shape": "C1-O2-C3-N4 -70°; O2-C3-N4-C5 102°; C3-N4-C5-O6 2°; N4-C5-C7-N8 -19°; C5-C7-N8-H20 158°", "delta_e_kcal_per_mol": 0.28}
{"conformer": "3", "shape": "C1-O2-C3-N4 176°; O2-C3-N4-C5 -92°; C3-N4-C5-O6 -10°; N4-C5-C7-N8 -26°; C5-C7-N8-H20 160°; hydrogen bond N4-H···N8 2.15 Å", "delta_e_kcal_per_mol": 2.16}
{"conformer": "4", "shape": "C1-O2-C3-N4 176°; O2-C3-N4-C5 -93°; C3-N4-C5-O6 -9°; N4-C5-C7-N8 -26°; C5-C7-N8-H20 -79°", "delta_e_kcal_per_mol": 3.38}

COCNC(=O)[C@H](N)C(C)(C)C

{"conformer": "1", "shape": "C1-O2-C3-N4 74°; O2-C3-N4-C5 -99°; C3-N4-C5-O6 -1°; N4-C5-C7-N8 26°; C5-C7-N8-H20 66°", "delta_e_kcal_per_mol": 0.00}
{"conformer": "2", "shape": "C1-O2-C3-N4 69°; O2-C3-N4-C5 -103°; C3-N4-C5-O6 -1°; N4-C5-C7-N8 -13°; C5-C7-N8-H20 -84°; hydrogen bond N4-H···N8 2.07 Å", "delta_e_kcal_per_mol": 0.79}
{"conformer": "3", "shape": "C1-O2-C3-N4 -75°; O2-C3-N4-C5 97°; C3-N4-C5-O6 3°; N4-C5-C7-N8 -142°; C5-C7-N8-H20 -40°", "delta_e_kcal_per_mol": 1.07}
{"conformer": "4", "shape": "C1-O2-C3-N4 175°; O2-C3-N4-C5 -86°; C3-N4-C5-O6 -13°; N4-C5-C7-N8 22°; C5-C7-N8-H20 65°", "delta_e_kcal_per_mol": 1.36}